# Vibrations (calculated, isolated molecules, harmonic)

## O=C(O)C/C=C\C=C\Br, C6H7BrO2

Frequencies (harmonic, cm-1): 13, 39, 72, 123, 145, 204, 250, 332, 419, 470, 519, 576, 645, 665, 724, 779, 820, 909, 945, 966, 1005, 1019, 1136, 1164, 1216, 1232, 1275, 1297, 1323, 1400, 1445, 1454, 1621, 1696, 1824, 3032, 3111, 3163, 3187, 3196, 3213, 3772
Zero-point energy: 74.9 kcal/mol
Entropy at 298.15 K (vibrations below 60 cm^-1 counted as 60): 427.0 J/(mol K)
Rotational constants (GHz): 3.560, 0.279, 0.261

## O=C(O)C/C=C/C=C/Cl, C6H7ClO2

Frequencies (harmonic, cm-1): 32, 43, 80, 118, 163, 249, 270, 343, 362, 464, 524, 557, 638, 664, 777, 841, 860, 898, 945, 955, 1004, 1108, 1149, 1172, 1207, 1244, 1296, 1315, 1332, 1342, 1419, 1458, 1641, 1711, 1822, 3033, 3105, 3146, 3174, 3181, 3211, 3769
Zero-point energy: 75.2 kcal/mol
Entropy at 298.15 K (vibrations below 60 cm^-1 counted as 60): 416.1 J/(mol K)
Rotational constants (GHz): 6.353, 0.347, 0.337